Enthalpies of isomers (calculated, isolated molecules, 298.15 K, ±0.2 kcal/mol)

C12H24:

| isomer | ΔH relative to the lowest isomer listed (kcal/mol) |
| --- | --- |
| C[C@@H]1CCCC[C@H](C(C)(C)C)C1 | 0.0 |
| C[C@@H]1CCCC[C@@H](C(C)(C)C)C1 | 0.2 |

C8H11ClO2:

| isomer | ΔH relative to the lowest isomer listed (kcal/mol) |
| --- | --- |
| C=C/C=C(\COC)C(=O)CCl | 0.0 |
| C=C/C=C(/COC)C(=O)CCl | 0.0 |

C12H17N3O3S2:

| isomer | ΔH relative to the lowest isomer listed (kcal/mol) |
| --- | --- |
| O=S(=O)(c1cncn1/C=N/O)[C@@]12CCCC[C@@H]1SCC2 | 0.0 |
| O=S(=O)(c1cncn1/C=N\O)[C@@]12CCCC[C@@H]1SCC2 | 0.1 |
| O=S(=O)(c1cncn1/C=N/O)[C@@]12CCCC[C@H]1SCC2 | 4.9 |
| O=S(=O)(c1cncn1/C=N\O)[C@@]12CCCC[C@H]1SCC2 | 5.2 |

C11H12O:

| isomer | ΔH relative to the lowest isomer listed (kcal/mol) |
| --- | --- |
| CC(=O)/C=C/Cc1ccccc1 | 0.0 |
| CC(=O)/C=C\Cc1ccccc1 | 1.8 |

C10H14NOP:

| isomer | ΔH relative to the lowest isomer listed (kcal/mol) |
| --- | --- |
| CP(C)C/C(=N\O)c1ccccc1 | 0.0 |
| CP(C)C/C(=N/O)c1ccccc1 | 2.9 |

C10H20N2O5S3:

| isomer | ΔH relative to the lowest isomer listed (kcal/mol) |
| --- | --- |
| NS(=O)(=O)CN([C@@H]1CCCSC1)S(=O)(=O)[C@H]1CCOC1 | 0.0 |
| NS(=O)(=O)CN([C@@H]1CCCSC1)S(=O)(=O)[C@@H]1CCOC1 | 0.6 |